## Bonds broken and formed, calculated (gas phase, 298.15 K, bond dissociation enthalpies in kJ/mol, ±2 kJ/mol)

C#Cn1cc(P(C)C)nn1 + [H][H] → C#Cn1ccnn1 + CPC; broken C-P in C#Cn1cc(P(C)C)nn1 397.8, H-H in [H][H] 435.4; formed C-H in C#Cn1ccnn1 502.7, P-H in CPC 335.3; ΔH 833.2 - 838.0 = -4.8 kJ/mol

C#Cn1cnc(C)c1 + ClCl → Cl + C#Cn1cnc(CCl)c1; broken H-C in C#Cn1cnc(C)c1 380.5, Cl-Cl in ClCl 242.0; formed H-Cl in Cl 431.1, C-Cl in C#Cn1cnc(CCl)c1 300.2; ΔH 622.5 - 731.3 = -108.8 kJ/mol

C#Cn1cnc(CN)n1 + S → NCS + C#Cn1cncn1; broken C-C in C#Cn1cnc(CN)n1 437.9, S-H in S 380.5; formed C-S in NCS 288.9, C-H in C#Cn1cncn1 497.5; ΔH 818.4 - 786.4 = 32.0 kJ/mol